Bond lengths and angles of CC[C@H]1CCN(C(=O)O)C1, calculated (gas phase, atoms numbered as in the SMILES, hydrogens last)

| bond | length (Å) |
| --- | --- |
| C1-C2 | 1.523 |
| C2-C3 | 1.519 |
| C3-C4 | 1.530 |
| C4-C5 | 1.524 |
| C5-N6 | 1.461 |
| N6-C7 | 1.342 |
| C7=O8 | 1.214 |
| C7-O9 | 1.360 |
| N6-C10 | 1.457 |
| C10-C3 | 1.529 |

| angle | value (degrees) |
| --- | --- |
| C1-C2-C3 | 113.1 |
| C2-C3-C4 | 114.3 |
| C2-C3-C10 | 113.8 |
| C4-C3-C10 | 102.5 |
| C3-C4-C5 | 103.8 |
| C4-C5-N6 | 102.2 |
| C5-N6-C7 | 125.6 |
| C5-N6-C10 | 113.3 |
| C7-N6-C10 | 121.0 |
| N6-C7-O8 | 125.6 |
| N6-C7-O9 | 111.6 |
| O8-C7-O9 | 122.8 |
| N6-C10-C3 | 103.1 |